Distorted molecules: computed positions (Å) and forces (eV/Å, ±0.009); atoms in the order of the SMILES, hydrogens last

**C=COC(=O)CCC(=O)O**

Energy above the relaxed shape: 0.381 eV

18
positions, forces
C 3.156 2.232 -0.474 0.698 -1.668 6.233
C 2.348 1.355 0.102 0.035 -0.022 0.169
O 1.326 0.786 -0.633 0.009 0.024 -0.037
C 0.572 -0.156 -0.016 -0.001 -0.035 0.037
O 0.752 -0.535 1.109 -0.011 0.013 -0.023
C -0.485 -0.676 -0.952 0.026 0.006 -0.021
C -1.513 -1.506 -0.215 -0.007 0.002 0.030
C -2.333 -0.661 0.721 0.014 -0.070 -0.030
O -2.326 0.540 0.759 -0.003 0.061 0.007
O -3.114 -1.416 1.516 -0.004 0.001 0.013
H 3.946 2.680 0.107 -0.028 -0.050 0.068
H 3.056 2.477 -1.387 -0.696 1.743 -6.441
H 2.403 1.031 1.129 -0.012 -0.013 -0.005
H 0.019 -1.274 -1.713 -0.005 0.014 0.007
H -0.943 0.172 -1.457 -0.001 -0.004 0.002
H -2.199 -1.983 -0.915 -0.005 -0.003 -0.002
H -1.043 -2.298 0.365 -0.004 0.001 -0.005
H -3.606 -0.802 2.075 -0.003 0.000 -0.002

**CS[C@@H]1O[C@H]1C(C)C**

Energy above the relaxed shape: 7.031 eV

20
positions, forces
C -0.306 -1.130 3.569 -12.598 -3.348 -1.307
S -0.779 -1.729 1.823 0.798 0.887 2.543
C 0.011 -0.317 1.162 -0.279 -1.498 -3.757
O -0.662 0.853 1.032 0.126 0.516 -0.690
C -0.457 0.001 -0.271 -0.044 0.057 7.365
C 0.313 0.586 -1.200 5.728 2.691 -6.974
C -0.276 1.861 -1.977 1.695 -0.639 11.215
C 0.713 -0.529 -2.419 17.960 7.195 9.360
H -0.898 -0.280 3.883 0.578 0.504 -0.436
H 0.558 -1.269 3.873 8.238 -1.050 2.416
H -1.107 -2.062 4.238 2.638 2.500 -1.586
H 1.078 -0.409 1.207 0.644 0.769 0.630
H -1.354 -0.377 -0.441 -3.875 -1.748 -1.201
H 1.333 0.870 -0.748 -1.525 -0.191 -0.666
H -1.104 1.654 -2.381 -6.192 -1.580 -3.527
H 0.392 2.321 -2.497 3.985 2.585 -3.373
H -0.557 2.564 -0.992 0.596 -1.277 -2.723
H 1.319 -1.318 -1.754 -1.434 1.208 -1.959
H -0.012 -0.821 -2.751 -13.796 -5.839 -7.238
H 1.627 0.025 -3.150 -3.243 -1.741 1.905